# Enthalpies of isomers, computed (gas phase, 298.15 K)

## C10H10N2S (±0.01 eV)

| isomer | enthalpy above the lowest of these (eV) |
| --- | --- |
| CS[C@@H]1N[C@@H]1c1ccc(C#N)cc1 | 0.071 |
| CS[C@@H]1N[C@H]1c1ccc(C#N)cc1 | 0.000 |

## C8H13NO (±0.02 eV)

| isomer | enthalpy above the lowest of these (eV) |
| --- | --- |
| C=C[C@@H](N/C=C/C)[C@@H]1CO1 | 1.494 |
| C=C[C@@H](C)N/C=C\[C@@H]1CO1 | 1.408 |
| C=CC(C=C)N/C=C/CO | 1.132 |
| C=C/C=C/N[C@@H](C=C)CO | 0.842 |
| C=CCN/C=C\CC(C)=O | 0.241 |
| C=CN[C@@H](C=C)CC(C)=O | 0.234 |
| C=C[C@@H](N/C=C/C)C(C)=O | 0.212 |
| C=C[C@@H](CC)N/C=C\C=O | 0.000 |

## C13H18F2N4O2S (±0.014 eV)

| isomer | enthalpy above the lowest of these (eV) |
| --- | --- |
| CCO[C@@]1(C(F)F)CCS[C@H](CO)C[C@@H]1C#Cc1nnn[nH]1 | 0.028 |
| CCO[C@@]1(C(F)F)CCS[C@@H](CO)C[C@@H]1C#Cc1nnn[nH]1 | 0.028 |
| CCO[C@@]1(C(F)F)CCS[C@H](CO)C[C@H]1C#Cc1nnn[nH]1 | 0.014 |
| CCO[C@@]1(C(F)F)CCS[C@@H](CO)C[C@H]1C#Cc1nnn[nH]1 | 0.000 |

## C7H10N2O (±0.009 eV)

| isomer | enthalpy above the lowest of these (eV) |
| --- | --- |
| CC(C)CC(=O)/N=C\C#N | 0.022 |
| CC(C)CC(=O)/N=C/C#N | 0.000 |